Computed electron affinities of radicals (gas phase, 298.15 K, ±1.9 kJ/mol):

| radical | anion | electron affinity (kJ/mol) |
| --- | --- | --- |
| CC(C)C1CC[N]1 | CC(C)C1CC[N-]1 | 69.2 |
| N#C[CH]CCCF | N#C[CH-]CCCF | 153.5 |
| [CH2]C(=O)NC(CS)N=O | [CH2-]C(=O)NC(CS)N=O | 203.1 |
| CC(=O)NC(C[S])N=O | CC(=O)NC(C[S-])N=O | 277.7 |